Computed positions (Å), a relaxed molecule. Atoms in no particular order

{"atoms": ["O", "O", "N", "H", "C", "C", "C", "C", "C", "H", "H", "H", "H", "N", "C", "H", "O"],
 "positions": [[-1.87, 2.24, -1.18], [-2.64, 2.26, 0.91], [-0.05, 0.23, -0.51], [0.65, -0.93, -2.71], [1.63, -0.79, -2.26], [-0.16, -0.58, 2.09], [0.76, -0.72, -0.07], [-0.89, 0.73, 0.4], [0.75, -1.18, 1.25], [1.88, 0.27, -2.28], [-0.24, -0.87, 3.13], [-2.41, 1.75, 1.71], [1.42, -1.95, 1.58], [-1.0, 0.38, 1.67], [-1.84, 1.82, -0.06], [2.38, -1.37, -2.77], [1.63, -1.28, -0.91]]}

SMILES: COc1ccnc(C(=O)O)n1